Computed vibrations (gas phase, harmonic)

CO[C@H]1CC[C@H]2NC[C@]3(OC)N[C@@H]3[C@@H]21, C10H18N2O2:

Harmonic vibrations (cm^-1): 49, 80, 96, 107, 135, 174, 183, 206, 224, 251, 310, 326, 397, 416, 439, 451, 472, 520, 540, 599, 602, 685, 747, 787, 816, 883, 894, 920, 952, 970, 990, 994, 1025, 1031, 1057, 1090, 1099, 1111, 1133, 1157, 1164, 1172, 1184, 1186, 1188, 1210, 1214, 1225, 1242, 1266, 1277, 1287, 1310, 1323, 1333, 1335, 1345, 1386, 1394, 1412, 1424, 1458, 1480, 1481, 1486, 1489, 1499, 1501, 1506, 1513, 1517, 1518, 2987, 2997, 3000, 3014, 3032, 3046, 3052, 3054, 3062, 3075, 3105, 3111, 3120, 3139, 3147, 3155, 3486, 3513
Zero-point energy: 7.708 eV
Entropy at 298.15 K (vibrations below 60 cm^-1 counted as 60): 477.3 J/(mol K)
Rotational constants (GHz): 1.200, 0.471, 0.381

CO[C@H]1CC[C@H]2O[C@H](C=O)C[C@]21CC(=O)c1[nH]cc2ccccc12, C19H21NO4:

Harmonic vibrations (cm^-1): 19, 34, 45, 54, 69, 78, 97, 112, 120, 140, 159, 199, 209, 219, 224, 264, 277, 292, 326, 351, 356, 379, 412, 437, 453, 491, 510, 533, 565, 567, 578, 611, 634, 642, 653, 687, 707, 710, 753, 766, 770, 798, 802, 810, 845, 850, 864, 878, 904, 922, 936, 965, 970, 984, 998, 1006, 1023, 1029, 1032, 1044, 1050, 1079, 1101, 1123, 1130, 1138, 1143, 1151, 1162, 1178, 1184, 1187, 1196, 1212, 1239, 1248, 1253, 1264, 1277, 1295, 1314, 1321, 1330, 1341, 1350, 1359, 1368, 1382, 1392, 1397, 1401, 1426, 1437, 1440, 1481, 1482, 1483, 1488, 1497, 1502, 1506, 1507, 1519, 1558, 1588, 1655, 1673, 1776, 2937, 3003, 3030, 3038, 3048, 3050, 3055, 3063, 3064, 3089, 3114, 3120, 3127, 3138, 3145, 3181, 3190, 3205, 3234, 3265, 3613
Zero-point energy: 10.133 eV
Entropy at 298.15 K (vibrations below 60 cm^-1 counted as 60): 625.2 J/(mol K)
Rotational constants (GHz): 0.392, 0.191, 0.151

CO[C@H]1CC[C@H]2O[C@@H](C=O)C[C@]21CC(=O)c1[nH]cc2ccccc12, C19H21NO4:

Harmonic vibrations (cm^-1): 22, 34, 40, 50, 68, 70, 84, 105, 120, 135, 165, 193, 206, 223, 238, 244, 278, 292, 328, 348, 360, 377, 412, 421, 434, 481, 491, 517, 535, 565, 579, 597, 620, 640, 658, 666, 701, 709, 748, 765, 771, 798, 809, 815, 836, 854, 875, 904, 909, 936, 948, 964, 969, 991, 993, 1004, 1023, 1026, 1040, 1041, 1079, 1101, 1112, 1124, 1136, 1144, 1150, 1157, 1164, 1183, 1186, 1188, 1201, 1218, 1238, 1244, 1256, 1258, 1277, 1298, 1312, 1321, 1325, 1337, 1348, 1359, 1369, 1380, 1392, 1397, 1410, 1422, 1436, 1441, 1481, 1482, 1483, 1488, 1493, 1502, 1508, 1508, 1519, 1559, 1588, 1659, 1674, 1787, 2941, 3005, 3017, 3018, 3045, 3053, 3058, 3065, 3066, 3069, 3113, 3114, 3121, 3128, 3140, 3183, 3191, 3206, 3217, 3266, 3613
Zero-point energy: 10.126 eV
Entropy at 298.15 K (vibrations below 60 cm^-1 counted as 60): 630.4 J/(mol K)
Rotational constants (GHz): 0.343, 0.185, 0.136

CO[C@H]1CC[C@@H]2O[C@H](C=O)C[C@@]12CC(=O)c1[nH]cc2ccccc12, C19H21NO4:

Harmonic vibrations (cm^-1): 15, 31, 48, 51, 75, 90, 98, 110, 128, 153, 166, 171, 201, 221, 228, 266, 276, 284, 313, 360, 362, 364, 406, 433, 457, 481, 501, 544, 552, 570, 579, 598, 618, 638, 660, 688, 701, 723, 747, 764, 769, 779, 794, 795, 825, 846, 857, 896, 904, 906, 928, 954, 965, 989, 992, 997, 1013, 1019, 1024, 1040, 1072, 1083, 1098, 1121, 1130, 1141, 1151, 1157, 1162, 1176, 1185, 1190, 1205, 1214, 1232, 1250, 1255, 1260, 1268, 1282, 1291, 1319, 1326, 1342, 1346, 1355, 1374, 1380, 1395, 1398, 1419, 1438, 1443, 1450, 1469, 1483, 1486, 1489, 1498, 1508, 1510, 1522, 1524, 1561, 1588, 1673, 1679, 1781, 2941, 2977, 3012, 3019, 3033, 3045, 3070, 3076, 3079, 3079, 3088, 3117, 3132, 3141, 3153, 3182, 3189, 3203, 3212, 3267, 3621
Zero-point energy: 10.122 eV
Entropy at 298.15 K (vibrations below 60 cm^-1 counted as 60): 625.2 J/(mol K)
Rotational constants (GHz): 0.392, 0.156, 0.147

CO[C@H]1CC[C@H]2S[C@H](SCN)O[C@H]2O1, C8H15NO3S2:

Harmonic vibrations (cm^-1): 32, 38, 53, 72, 99, 115, 134, 178, 188, 234, 276, 315, 328, 336, 384, 399, 438, 474, 495, 562, 586, 653, 695, 713, 753, 781, 792, 823, 864, 869, 894, 913, 975, 998, 1032, 1072, 1086, 1100, 1108, 1126, 1130, 1154, 1180, 1186, 1190, 1205, 1234, 1256, 1265, 1309, 1331, 1333, 1347, 1370, 1383, 1383, 1395, 1420, 1434, 1480, 1491, 1497, 1498, 1499, 1521, 1670, 3009, 3014, 3041, 3065, 3072, 3080, 3094, 3099, 3100, 3104, 3124, 3132, 3152, 3512, 3599
Zero-point energy: 6.530 eV
Entropy at 298.15 K (vibrations below 60 cm^-1 counted as 60): 513.0 J/(mol K)
Rotational constants (GHz): 0.841, 0.375, 0.286

CO[C@H]1CC[C@H]2S[C@H](SCN)O[C@@H]2O1, C8H15NO3S2:

Harmonic vibrations (cm^-1): 24, 49, 70, 78, 112, 141, 154, 190, 216, 231, 288, 299, 322, 338, 368, 399, 415, 431, 505, 530, 574, 590, 663, 706, 727, 810, 845, 856, 882, 904, 907, 928, 982, 1001, 1033, 1090, 1110, 1120, 1126, 1135, 1142, 1161, 1177, 1188, 1193, 1218, 1230, 1244, 1275, 1302, 1319, 1331, 1367, 1383, 1394, 1396, 1399, 1408, 1425, 1470, 1481, 1482, 1498, 1505, 1521, 1682, 2989, 3020, 3039, 3044, 3058, 3062, 3063, 3067, 3093, 3111, 3120, 3125, 3155, 3510, 3591
Zero-point energy: 6.533 eV
Entropy at 298.15 K (vibrations below 60 cm^-1 counted as 60): 507.7 J/(mol K)
Rotational constants (GHz): 0.957, 0.335, 0.272